Calculated isomers of C12H9N3O (isolated molecules, 298.15 K, ±0.7 kcal/mol)

| isomer | ΔH relative to the lowest isomer listed (kcal/mol) |
| --- | --- |
| COc1ccnc(-c2ccc(C#N)cc2)n1 | 0.0 |
| N#CCc1ccnc(Oc2ccccc2)n1 | 6.6 |
| N#CC[C@H]1C(=O)N[C@@H]1c1ccc(C#N)cc1 | 10.7 |
| N#CC[C@H]1NC(=O)[C@@H]1c1ccc(C#N)cc1 | 11.2 |
| N#CCCC(=O)/N=C/c1ccc(C#N)cc1 | 11.7 |
| N#CCC[C@](O)(C#N)c1ccc(C#N)cc1 | 15.8 |